Effects of one substituent, calculated (gas phase, 298.15 K, ±0.5 kcal/mol):

**Bond dissociation enthalpy**

substituent	molecule	product	bond dissociation enthalpy (kcal/mol)
isopropyl	CC(C)CCc1cccc(N)c1	CC(C)CCc1c[c]cc(N)c1 + [H]	112.3
tert-butyl	CC(C)(C)CCc1cccc(N)c1	CC(C)(C)CCc1c[c]cc(N)c1 + [H]	112.3
methylthio	CSCCc1cccc(N)c1	CSCCc1c[c]cc(N)c1 + [H]	112.3
vinyl	C=CCCc1cccc(N)c1	C=CCCc1c[c]cc(N)c1 + [H]	112.3
dimethylamino	CN(C)CCc1cccc(N)c1	CN(C)CCc1c[c]cc(N)c1 + [H]	112.4
methoxy	COCCc1cccc(N)c1	COCCc1c[c]cc(N)c1 + [H]	112.4
carbamoyl	NC(=O)CCc1cccc(N)c1	NC(=O)CCc1c[c]cc(N)c1 + [H]	112.3
bromo	Nc1cccc(CCBr)c1	Nc1c[c]cc(CCBr)c1 + [H]	112.5
cyano	N#CCCc1cccc(N)c1	N#CCCc1c[c]cc(N)c1 + [H]	112.5
phenyl	Nc1cccc(CCc2ccccc2)c1	Nc1c[c]cc(CCc2ccccc2)c1 + [H]	112.3
ethyl	CCCCc1cccc(N)c1	CCCCc1c[c]cc(N)c1 + [H]	112.3
chloro	Nc1cccc(CCCl)c1	Nc1c[c]cc(CCCl)c1 + [H]	112.5
acetyl	CC(=O)CCc1cccc(N)c1	CC(=O)CCc1c[c]cc(N)c1 + [H]	112.3
fluoro	Nc1cccc(CCF)c1	Nc1c[c]cc(CCF)c1 + [H]	112.5
trifluoromethyl	Nc1cccc(CCC(F)(F)F)c1	Nc1c[c]cc(CCC(F)(F)F)c1 + [H]	112.5
hydroxy	Nc1cccc(CCO)c1	Nc1c[c]cc(CCO)c1 + [H]	112.4
hydroxymethyl	Nc1cccc(CCCO)c1	Nc1c[c]cc(CCCO)c1 + [H]	112.2
methoxycarbonyl	COC(=O)CCc1cccc(N)c1	COC(=O)CCc1c[c]cc(N)c1 + [H]	112.3
acetoxy	CC(=O)OCCc1cccc(N)c1	CC(=O)OCCc1c[c]cc(N)c1 + [H]	112.4
acetamido	CC(=O)NCCc1cccc(N)c1	CC(=O)NCCc1c[c]cc(N)c1 + [H]	112.4

**Deprotonation enthalpy**

substituent	molecule	product	deprotonation enthalpy (kcal/mol)
ethyl	CCCC(N)CC(=O)OC	CCCC(N)[CH-]C(=O)OC	367.6
acetamido	COC(=O)CC(N)CNC(C)=O	COC(=O)[CH-]C(N)CNC(C)=O	356.7
chloro	COC(=O)CC(N)CCl	COC(=O)[CH-]C(N)CCl	362.9
aminomethyl	COC(=O)CC(N)CCN	COC(=O)[CH-]C(N)CCN	367.0
tert-butyl	COC(=O)CC(N)CC(C)(C)C	COC(=O)[CH-]C(N)CC(C)(C)C	367.3
fluoro	COC(=O)CC(N)CF	COC(=O)[CH-]C(N)CF	362.4
cyano	COC(=O)CC(N)CC#N	COC(=O)[CH-]C(N)CC#N	359.6
dimethylamino	COC(=O)CC(N)CN(C)C	COC(=O)[CH-]C(N)CN(C)C	368.6
ethynyl	C#CCC(N)CC(=O)OC	C#CCC(N)[CH-]C(=O)OC	365.6
methoxy	COCC(N)CC(=O)OC	COCC(N)[CH-]C(=O)OC	366.9
acetyl	COC(=O)CC(N)CC(C)=O	COC(=O)[CH-]C(N)CC(C)=O	363.1
cyclopropyl	COC(=O)CC(N)CC1CC1	COC(=O)[CH-]C(N)CC1CC1	368.2
methylsulfonyl	COC(=O)CC(N)CS(C)(=O)=O	COC(=O)[CH-]C(N)CS(C)(=O)=O	356.5
trifluoromethyl	COC(=O)CC(N)CC(F)(F)F	COC(=O)[CH-]C(N)CC(F)(F)F	361.1
hydroxy	COC(=O)CC(N)CO	COC(=O)[CH-]C(N)CO	361.6
nitro	COC(=O)CC(N)C[N+](=O)[O-]	COC(=O)[CH-]C(N)C[N+](=O)[O-]	356.6
carbamoyl	COC(=O)CC(N)CC(N)=O	COC(=O)[CH-]C(N)CC(N)=O	358.0
acetoxy	COC(=O)CC(N)COC(C)=O	COC(=O)[CH-]C(N)COC(C)=O	362.7
carboxy	COC(=O)CC(N)CC(=O)O	COC(=O)[CH-]C(N)CC(=O)O	353.9
amino	COC(=O)CC(N)CN	COC(=O)[CH-]C(N)CN	365.2